## Reaction thermochemistry (calculated, gas phase, 298.15 K, from a machine-learned potential, ±3 kJ/mol)

| reaction | type | heat of reaction (kJ/mol) | Gibbs energy of reaction (kJ/mol) |
| --- | --- | --- | --- |
| O=[N+]([O-])C1CCN(Br)CC1 + 3 hydrogen, [H][H] ⇌ NC1CCN(Br)CC1 + 2 water, O | reduction of the nitro group with hydrogen | -435 | -421 |
| O=[N+]([O-])C1CCN(Br)CC1 + chlorine, ClCl ⇌ O=[N+]([O-])C1CCN(Br)C(Cl)C1 + hydrogen chloride, Cl | chlorination of a saturated carbon | -134 | -131 |
| COC(=O)c1cc(C(F)F)cc2ccc(F)cc12 + chlorine, ClCl ⇌ COC(=O)c1cc(C(F)F)cc2c(Cl)cc(F)cc12 + hydrogen chloride, Cl | chlorination of the aromatic ring | -116 | -113 |
| COC(=O)c1cc(C(F)F)cc2ccc(F)cc12 + chlorine, ClCl ⇌ COC(=O)c1cc(C(F)(F)Cl)cc2ccc(F)cc12 + hydrogen chloride, Cl | chlorination of a saturated carbon | -125 | -120 |
| O=[N+]([O-])c1ccc(C2OCOO2)cc1 + chlorine, ClCl ⇌ O=[N+]([O-])c1ccc(C2(Cl)OCOO2)cc1 + hydrogen chloride, Cl | chlorination of a saturated carbon | -130 | -126 |
| O=[N+]([O-])c1ccc(C2OCOO2)cc1 + nitric acid, O[N+](=O)[O-] ⇌ O=[N+]([O-])c1ccc(C2OCOO2)c([N+](=O)[O-])c1 + water, O | nitration of the aromatic ring with nitric acid | -101 | -92 |
| C#CCC(O)CC=O + chlorine, ClCl ⇌ C#CC(Cl)C(O)CC=O + hydrogen chloride, Cl | chlorination of a saturated carbon | -104 | -102 |
| C#CCC(O)CC=O + hydrogen, [H][H] ⇌ C#CCC(O)CCO | hydrogenation of the C=O bond | -72 | -35 |
| CCCSCSC + chlorine, ClCl ⇌ CSCSCCCCl + hydrogen chloride, Cl | chlorination of a saturated carbon | -119 | -116 |
| CCCSCSC + hydrogen peroxide, OO ⇌ CCCS(=O)CSC + water, O | oxidation of the sulfur atom with hydrogen peroxide | -215 | -209 |
| Nc1ccc([N+](=O)[O-])cc1 + 3 hydrogen, [H][H] ⇌ Nc1ccc(N)cc1 + 2 water, O | reduction of the nitro group with hydrogen | -440 | -425 |
| Nc1ccc([N+](=O)[O-])cc1 + nitric acid, O[N+](=O)[O-] ⇌ Nc1ccc([N+](=O)[O-])cc1[N+](=O)[O-] + water, O | nitration of the aromatic ring with nitric acid | -124 | -119 |